**Proton affinity by substituent (calculated, gas phase, 298.15 K, ±2 kJ/mol)**

substituent  molecule               product                    proton affinity (kJ/mol)
4-pyridyl    N#CC(N)(CCO)Cc1ccncc1  [NH+]#CC(N)(CCO)Cc1ccncc1  806
tert-butyl   CC(C)(C)CC(N)(C#N)CCO  CC(C)(C)CC(N)(C#[NH+])CCO  823
isopropenyl  C=C(C)CC(N)(C#N)CCO    C=C(C)CC(N)(C#[NH+])CCO    830
H            CC(N)(C#N)CCO          CC(N)(C#[NH+])CCO          830
cyclopropyl  N#CC(N)(CCO)CC1CC1     [NH+]#CC(N)(CCO)CC1CC1     830
2-oxopropyl  CC(=O)CCC(N)(C#N)CCO   CC(=O)CCC(N)(C#[NH+])CCO   807